# Reaction thermochemistry (computed, isolated molecules, 298.15 K, ±0.03 eV)

| reaction | type | ΔH (eV) | Gibbs energy of reaction (eV) |
| --- | --- | --- | --- |
| O=CCNc1cccc(C(=O)O)c1 + ClCl -> O=CC(Cl)Nc1cccc(C(=O)O)c1 + Cl | chlorination of a saturated carbon | -1.357 | -1.321 |
| O=CCNc1cccc(C(=O)O)c1 + C -> Cc1cccc(NCC=O)c1 + O=CO | exchange of groups with methane | 0.443 | 0.323 |
| O=CCNc1cccc(C(=O)O)c1 + CN -> CNC(=O)c1cccc(NCC=O)c1 + O | condensation of the acid with methylamine | -0.275 | -0.245 |
| O=CCNc1cccc(C(=O)O)c1 + C -> CC=O + CNc1cccc(C(=O)O)c1 | exchange of groups with methane | 0.162 | 0.061 |
| O=CCNc1cccc(C(=O)O)c1 + O[N+](=O)[O-] -> O=CCNc1cc(C(=O)O)ccc1[N+](=O)[O-] + O | nitration of the aromatic ring with nitric acid | -1.307 | -1.234 |
| O=CCNc1cccc(C(=O)O)c1 + ClCl -> O=CCNc1cc(Cl)cc(C(=O)O)c1 + Cl | chlorination of the aromatic ring | -1.275 | -1.254 |
| O=CCNc1cccc(C(=O)O)c1 + NO -> O=C(O)c1cccc(NCC=NO)c1 + O | oxime formation | -0.498 | -0.428 |
| O=CCNc1cccc(C(=O)O)c1 + C#N -> N#CC(O)CNc1cccc(C(=O)O)c1 | addition of hydrogen cyanide to the carbonyl group | -0.559 | -0.062 |
| O=CCNc1cccc(C(F)(F)F)c1 + ClCl -> O=CCNc1cc(C(F)(F)F)ccc1Cl + Cl | chlorination of the aromatic ring | -1.289 | -1.262 |
| O=CCNc1cccc(C(F)(F)F)c1 + C -> C=O + CCNc1cccc(C(F)(F)F)c1 | exchange of groups with methane | 0.451 | 0.390 |
| O=CCNc1cccc(C(F)(F)F)c1 + ClCl -> O=CC(Cl)Nc1cccc(C(F)(F)F)c1 + Cl | chlorination of a saturated carbon | -1.340 | -1.303 |
| O=CCNc1cccc(C(F)(F)F)c1 + [H][H] -> OCCNc1cccc(C(F)(F)F)c1 | hydrogenation of the C=O bond | -0.762 | -0.386 |
| O=CCNc1cccc(C(F)(F)F)c1 + OO -> O=C(O)CNc1cccc(C(F)(F)F)c1 + O | oxidation of the C(=O)-H group with hydrogen peroxide | -3.811 | -3.751 |
| O=CCNc1cccc(C(F)(F)F)c1 + ClCl -> O=CCNc1ccc(Cl)c(C(F)(F)F)c1 + Cl | chlorination of the aromatic ring | -1.114 | -1.082 |
| O=CCNc1cccc(C(F)(F)F)c1 + O[N+](=O)[O-] -> O=CCNc1cc(C(F)(F)F)ccc1[N+](=O)[O-] + O | nitration of the aromatic ring with nitric acid | -1.276 | -1.201 |
| O=CCNc1cccc(C(F)(F)F)c1 + C#N -> N#CC(O)CNc1cccc(C(F)(F)F)c1 | addition of hydrogen cyanide to the carbonyl group | -0.546 | -0.048 |
| O=Cc1cccc(NCC(F)(F)F)c1 + NO -> ON=Cc1cccc(NCC(F)(F)F)c1 + O | oxime formation | -0.532 | -0.481 |
| O=Cc1cccc(NCC(F)(F)F)c1 + C#N -> N#CC(O)c1cccc(NCC(F)(F)F)c1 | addition of hydrogen cyanide to the carbonyl group | -0.387 | 0.092 |
| O=Cc1cccc(NCC(F)(F)F)c1 + O -> OC(O)c1cccc(NCC(F)(F)F)c1 | hydration of the carbonyl group | -0.131 | 0.366 |
| O=Cc1cccc(NCC(F)(F)F)c1 + O[N+](=O)[O-] -> O=Cc1cc(NCC(F)(F)F)cc([N+](=O)[O-])c1 + O | nitration of the aromatic ring with nitric acid | -1.273 | -1.205 |
| O=Cc1cccc(NCC(F)(F)F)c1 + ClCl -> O=Cc1cccc(NC(Cl)C(F)(F)F)c1 + Cl | chlorination of a saturated carbon | -1.212 | -1.180 |
| O=Cc1cccc(NCC(F)(F)F)c1 + CO -> COC(O)c1cccc(NCC(F)(F)F)c1 | addition of methanol to the carbonyl group | -0.340 | 0.216 |
| O=Cc1cccc(NCC(F)(F)F)c1 + C -> C=O + Cc1cccc(NCC(F)(F)F)c1 | exchange of groups with methane | 0.563 | 0.472 |
| O=Cc1cccc(NCC(F)(F)F)c1 + C -> CC(F)(F)F + CNc1cccc(C=O)c1 | exchange of groups with methane | -0.009 | -0.090 |
| O=Cc1cccc(NCCO)c1 + C#N -> N#CC(O)c1cccc(NCCO)c1 | addition of hydrogen cyanide to the carbonyl group | -0.346 | 0.137 |
| O=Cc1cccc(NCCO)c1 + ClCl -> O=Cc1cccc(NCCO)c1Cl + Cl | chlorination of the aromatic ring | -1.188 | -1.160 |
| O=Cc1cccc(NCCO)c1 + C -> CCO + CNc1cccc(C=O)c1 | exchange of groups with methane | 0.227 | 0.131 |
| O=Cc1cccc(NCCO)c1 + [H][H] -> OCCNc1cccc(CO)c1 | hydrogenation of the C=O bond | -0.566 | -0.196 |
| O=Cc1cccc(NCCO)c1 + O[N+](=O)[O-] -> O=Cc1ccc([N+](=O)[O-])c(NCCO)c1 + O | nitration of the aromatic ring with nitric acid | -1.303 | -1.233 |
| O=Cc1cccc(NCCO)c1 + ClCl -> O=Cc1cc(NCCO)ccc1Cl + Cl | chlorination of the aromatic ring | -1.180 | -1.155 |
| O=Cc1cccc(NCCO)c1 + NO -> OCCNc1cccc(C=NO)c1 + O | oxime formation | -0.519 | -0.459 |
| O=Cc1cccc(NCCO)c1 + C -> C=O + Cc1cccc(NCCO)c1 | exchange of groups with methane | 0.590 | 0.515 |
| O=Cc1cccc(NCCc2ccccc2)c1 + CN -> CN=Cc1cccc(NCCc2ccccc2)c1 + O | imine formation with methylamine | -0.212 | -0.152 |
| O=Cc1cccc(NCCc2ccccc2)c1 + O[N+](=O)[O-] -> O=Cc1cc(NCCc2ccccc2)cc([N+](=O)[O-])c1 + O | nitration of the aromatic ring with nitric acid | -1.302 | -1.233 |
| O=Cc1cccc(NCCc2ccccc2)c1 + C -> CCNc1cccc(C=O)c1 + Cc1ccccc1 | exchange of groups with methane | 0.184 | 0.006 |
| O=Cc1cccc(NCCc2ccccc2)c1 + OO -> O=C(O)c1cccc(NCCc2ccccc2)c1 + O | oxidation of the C(=O)-H group with hydrogen peroxide | -3.765 | -3.702 |
| O=Cc1cccc(NCCc2ccccc2)c1 + C -> CCc1ccccc1 + CNc1cccc(C=O)c1 | exchange of groups with methane | 0.266 | 0.109 |
| O=Cc1cccc(NCCc2ccccc2)c1 + NO -> ON=Cc1cccc(NCCc2ccccc2)c1 + O | oxime formation | -0.526 | -0.466 |
| O=Cc1cccc(NCCc2ccccc2)c1 + O[N+](=O)[O-] -> O=Cc1cccc(NCCc2ccccc2[N+](=O)[O-])c1 + O | nitration of the aromatic ring with nitric acid | -1.221 | -1.138 |
| O=Cc1cccc(NCCc2ccccc2)c1 + CO -> COC(O)c1cccc(NCCc2ccccc2)c1 | addition of methanol to the carbonyl group | -0.308 | 0.251 |
| O=Cc1cccc(NCCl)c1 + O[N+](=O)[O-] -> O=Cc1cccc(NCCl)c1[N+](=O)[O-] + O | nitration of the aromatic ring with nitric acid | -1.062 | -0.983 |
| O=Cc1cccc(NCCl)c1 + CO -> COC(O)c1cccc(NCCl)c1 | addition of methanol to the carbonyl group | -0.344 | 0.210 |
| O=Cc1cccc(NCCl)c1 + [H][H] -> OCc1cccc(NCCl)c1 | hydrogenation of the C=O bond | -0.598 | -0.243 |
| O=Cc1cccc(NCCl)c1 + C -> C=O + Cc1cccc(NCCl)c1 | exchange of groups with methane | 0.545 | 0.453 |
| O=Cc1cccc(NCCl)c1 + CN -> CN=Cc1cccc(NCCl)c1 + O | imine formation with methylamine | -0.225 | -0.174 |
| O=Cc1cccc(NCCl)c1 + OO -> O=C(O)c1cccc(NCCl)c1 + O | oxidation of the C(=O)-H group with hydrogen peroxide | -3.775 | -3.712 |
| O=Cc1cccc(NCCl)c1 + C#N -> N#CC(O)c1cccc(NCCl)c1 | addition of hydrogen cyanide to the carbonyl group | -0.351 | 0.112 |
| O=Cc1cccc(NCCl)c1 + ClCl -> O=Cc1cccc(NC(Cl)Cl)c1 + Cl | chlorination of a saturated carbon | -1.094 | -1.070 |